Bird cut from silicon, H36Si24, heated, 1.5 ps at each temperature, computed

temperature (K)	bonds left from before heating	pieces	outcome
300	100%	1	holds its shape
700	100%	1	holds its shape
1100	100%	1	holds its shape
1600	100%	1	holds its shape
2200	100%	1	holds its shape

* * *

Bracelet cut from potassium bromide, K30Br30, heated, 1.5 ps at each temperature

temperature (K)  bonds left from before heating  pieces  outcome
300              100%                            1       holds its shape
700              97%                             1       holds its shape
1100             93%                             1       holds its shape
1600             76%                             1       rearranges
2200             55%                             1       loses its order

Relaxed (Å):
Br -9.97 -5.67 -0.28
K -9.40 -6.13 2.77
K -10.71 -2.76 0.45
Br -10.06 -3.19 3.50
Br -10.70 0.32 0.73
K -9.86 -0.10 3.74
K -9.67 3.22 1.00
Br -8.89 2.84 4.02
Br -8.28 5.96 0.82
K -7.48 5.61 3.84
Br -5.86 -10.02 -1.60
K -5.62 -10.73 1.45
K -8.21 -8.16 -0.82
Br -7.89 -8.78 2.24
K -6.19 8.23 0.69
Br -5.57 8.06 3.78
Br -3.59 9.76 0.10
K -3.08 9.84 3.17
K -2.95 -11.06 -1.91
Br -2.85 -12.04 1.08
K -0.97 11.37 -0.31
Br -0.75 11.96 2.89
Br -0.20 14.36 -1.02
K 0.33 14.75 2.00
Br 0.13 -11.28 -2.25
K 0.22 -12.27 0.73
Br 2.12 10.49 -0.38
K 2.71 13.39 -1.27
Br 3.39 14.12 1.66
K 3.17 -10.73 -2.00
Br 3.25 -11.78 0.96
K 2.30 11.02 2.92
Br 4.33 11.90 5.24
Br 6.77 10.16 1.86
K 5.99 13.02 2.94
Br 5.99 -9.43 -1.77
K 5.98 -10.35 1.23
K 8.42 -7.62 -1.07
Br 8.33 -8.49 1.96
Br 3.20 7.86 3.23
K 5.63 9.14 4.79
Br 10.19 -5.15 -0.45
K 9.77 -5.83 2.54
K 11.05 -2.23 0.35
Br 10.09 -2.88 3.48
Br 9.32 0.43 0.33
K 8.37 -0.19 3.29
K 7.73 3.15 0.40
Br 6.55 2.41 3.29
Br 6.06 5.83 0.29
K 4.92 5.16 3.22
K 4.41 8.49 0.38
Br 7.41 6.59 4.68
Br 13.53 -0.65 1.51
K 12.57 -1.19 4.36
K 11.82 1.99 1.55
Br 10.86 1.38 4.59
Br 10.23 4.76 1.60
K 9.08 3.96 4.47
K 8.42 7.38 1.76

* * *

Gate cut from different solids and heated, 1.5 ps at each temperature

| cut from | atoms | 300 K | 700 K | 1100 K | 1600 K | 2200 K |
| --- | --- | --- | --- | --- | --- | --- |
| gold | Au56 | loses its shape without heat | loses its shape without heat | loses its shape without heat | loses its shape without heat | loses its shape without heat |
| magnesium oxide | Mg22O22 | loses its shape without heat | loses its shape without heat | loses its shape without heat | loses its shape without heat | loses its shape without heat |
| germanium | Ge49H68 | holds its shape | holds its shape | holds its shape | holds its shape | loses a piece |
| calcium oxide | Ca20O20 | loses its shape without heat | loses its shape without heat | loses its shape without heat | loses its shape without heat | loses its shape without heat |
| silicon | H80Si55 | holds its shape | holds its shape | holds its shape | holds its shape | loses a piece |
| silver | Ag60 | loses its shape without heat | loses its shape without heat | loses its shape without heat | loses its shape without heat | loses its shape without heat |
| silver chloride | Ag22Cl22 | loses its shape without heat | loses its shape without heat | loses its shape without heat | loses its shape without heat | loses its shape without heat |
| copper | Cu50 | loses its shape without heat | loses its shape without heat | loses its shape without heat | loses its shape without heat | loses its shape without heat |
| potassium bromide | K15Br15 | loses its shape without heat | loses its shape without heat | loses its shape without heat | loses its shape without heat | loses its shape without heat |
| zinc sulfide | Zn14S14 | bends but holds | bends but holds | folds up | rearranges | loses its order and sheds a piece |
| germanium | Ge48H72 | holds its shape | holds its shape | holds its shape | holds its shape | loses a piece |
| diamond | C15H24 | holds its shape | holds its shape | holds its shape | holds its shape | holds its shape |
| gold | Au60 | loses its shape without heat | loses its shape without heat | loses its shape without heat | loses its shape without heat | loses its shape without heat |
| silicon | H58Si40 | holds its shape | bends but holds | bends but holds | bends but holds | bends but holds |
| gallium nitride | Ga12N12 | bends but holds | bends but holds | bends but holds | bends but holds | loses a piece |
| gold | Au32 | loses its shape without heat | loses its shape without heat | loses its shape without heat | loses its shape without heat | loses its shape without heat |
| diamond | C44H62 | holds its shape | holds its shape | holds its shape | holds its shape | bends but holds |
| lithium fluoride | Li22F22 | bends but holds | bends but holds | loses its order | loses its order | loses its order |
| lithium fluoride | Li32F32 | loses its shape without heat | loses its shape without heat | loses its shape without heat | loses its shape without heat | loses its shape without heat |
| table salt | Na19Cl19 | bends but holds | bends but holds | bends but holds | loses its order | loses its order |
| silver chloride | Ag16Cl16 | loses its shape without heat | loses its shape without heat | loses its shape without heat | loses its shape without heat | loses its shape without heat |
| copper | Cu32 | loses its shape without heat | loses its shape without heat | loses its shape without heat | loses its shape without heat | loses its shape without heat |
| diamond | C40H58 | holds its shape | holds its shape | holds its shape | holds its shape | holds its shape |
| copper | Cu40 | loses its shape without heat | loses its shape without heat | loses its shape without heat | loses its shape without heat | loses its shape without heat |
| zinc sulfide | Zn13S13 | holds its shape | bends but holds | bends but holds | bends but holds | loses its order |
| zinc oxide | Zn15O15 | loses its shape without heat | loses its shape without heat | loses its shape without heat | loses its shape without heat | loses its shape without heat |
| copper | Cu42 | loses its shape without heat | loses its shape without heat | loses its shape without heat | loses its shape without heat | loses its shape without heat |
| potassium bromide | K20Br20 | bends but holds | bends but holds | bends but holds | rearranges | loses its order |
| calcium oxide | Ca14O14 | bends but holds | bends but holds | bends but holds | rearranges | rearranges |
| silicon | H66Si49 | holds its shape | holds its shape | holds its shape | holds its shape | bends but holds |
| calcium oxide | Ca14O14 | loses its shape without heat | loses its shape without heat | loses its shape without heat | loses its shape without heat | loses its shape without heat |

* * *

Octopus cut from copper, Cu68

Root-mean-square spreads of the atoms along three axes (Å): as cut 4.6 × 4.4 × 2.1, relaxed 3.0 × 2.7 × 2.0

Energy released: 50.8 eV, error not measured

* * *

Rocket cut from germanium, Ge30H28, heated, 1.5 ps at each temperature

temperature (K)  bonds left from before heating  pieces  outcome
300              100%                            1       holds its shape
700              100%                            1       holds its shape
1100             100%                            1       holds its shape
1600             100%                            1       holds its shape
2200             92%                             1       bends but holds

* * *

Snake cut from silicon, H44Si28, heated, 1.5 ps at each temperature

temperature (K): 300, 700, 1100, 1600, 2200
bonds left from before heating: 100%, 100%, 100%, 100%, 100%
pieces: 1, 1, 1, 1, 1
outcome: holds its shape, holds its shape, holds its shape, holds its shape, bends but holds